**Conformers of C=C/C=C(/C#N)C(=O)CN, computed (gas phase, atoms numbered as in the SMILES, hydrogens last, from a machine-learned potential, ±0.4 kJ/mol)**

| conformer | shape | energy above the lowest (kJ/mol) |
| --- | --- | --- |
| 1 | C1-C2-C3-C4 179°; C3-C4-C7-O8 1°; C4-C7-C9-N10 179°; C7-C9-N10-H17 -59° | 0.00 |
| 2 | C1-C2-C3-C4 -180°; C3-C4-C7-O8 -16°; C4-C7-C9-N10 -59°; C7-C9-N10-H17 149° | 8.57 |
| 3 | C1-C2-C3-C4 180°; C3-C4-C7-O8 18°; C4-C7-C9-N10 53°; C7-C9-N10-H17 -105° | 8.90 |